**Electron affinities of radicals (calculated, gas phase, 298.15 K, ±0.5 kcal/mol)**

| radical | anion | electron affinity (kcal/mol) |
| --- | --- | --- |
| c1ccc2c(c1)CCC(CCO[N]c1ncn[nH]1)C2 | c1ccc2c(c1)CCC(CCO[N-]c1ncn[nH]1)C2 | 48.0 |
| C1=N[N]C(NOCCC2CCc3ccccc3C2)=N1 | c1ccc2c(c1)CCC(CCONc1ncn[n-]1)C2 | 70.9 |
| [C]#Cc1cnc(N)cn1 | [C-]#Cc1cnc(N)cn1 | 74.8 |
| C#Cc1cnc([NH])cn1 | C#Cc1cnc([NH-])cn1 | 60.4 |
| O=CC(=O)[CH]C(=O)O | O=CC(=O)[CH-]C(=O)O | 87.3 |
| [O]C(=O)CC(=O)C=O | O=CC(=O)CC(=O)[O-] | 97.2 |
| [NH]C(=O)n1cnnn1 | [NH-]C(=O)n1cnnn1 | 95.6 |